Isomers, calculated (gas phase, 298.15 K, machine-learned potential, ±0.2 kcal/mol)

**C6H9BO2**

isomer: enthalpy above the lowest of these (kcal/mol)
- C=CC(=C)/C=C/B(O)O: 0.0
- C=CC(=C)/C=C\B(O)O: 0.5

**C4H4ClF2NO**

- O=C(CC(F)F)/N=C\Cl: 0.0
- O=C(CC(F)F)/N=C/Cl: 0.8

**C14H25BrO2**

- OCC[C@@H]1CC[C@@H]2CCC[C@H](CCO)[C@]2(Br)C1: 0.0
- OCC[C@@H]1CC[C@@H]2CCC[C@@H](CCO)[C@]2(Br)C1: 1.2
- OCC[C@@H]1CC[C@H]2CCC[C@@H](CCO)[C@@]2(Br)C1: 2.4
- OCC[C@@H]1CC[C@@H]2CCC[C@@H](CCO)[C@@]2(Br)C1: 6.3

**C14H14O2**

- COc1ccc(C/C=C/c2ccco2)cc1: 0.0
- COc1ccc(C/C=C\c2ccco2)cc1: 2.1

**C9H18FN5O**

- CC(=O)[C@@]12C[C@]1(N(C)CNN)C[C@@](N)(F)N2: 0.0
- CC(=O)[C@@]12C[C@]1(N(C)CNN)C[C@](N)(F)N2: 0.8

**C4H5ClO**

- O=C/C=C/CCl: 0.0
- O=C/C=C\CCl: 2.6